Bond dissociation enthalpies, computed (gas phase, 298.15 K, machine-learned potential, ±0.4 kcal/mol)

Cc1cnoc1CCO

bond	radicals formed	bond dissociation enthalpy (kcal/mol)
C-C	[CH2]c1oncc1C + [CH2]O	74.1
C-H	Cc1cnoc1[CH]CO + [H]	88.1
C-H	[CH2]c1cnoc1CCO + [H]	91.0
C-H	Cc1cnoc1C[CH]O + [H]	95.0
C-O	[CH2]Cc1oncc1C + [OH]	95.8
O-H	Cc1cnoc1CC[O] + [H]	105.8
C-C	[CH3] + OCCc1[c]cno1	111.9
C-C	Cc1[c]onc1 + [CH2]CO	112.6
C-H	Cc1[c]noc1CCO + [H]	116.2

Cc1cnsc1

bond	radicals formed	bond dissociation enthalpy (kcal/mol)
C-H	[CH2]c1cnsc1 + [H]	90.8
C-C	[CH3] + [c]1cnsc1	106.9
C-H	Cc1[c]nsc1 + [H]	110.4
C-H	Cc1[c]snc1 + [H]	117.0